# Isomers, calculated (isolated molecules, 298.15 K, machine-learned potential, ±0.3 kcal/mol)

## C6H10O

isomer: enthalpy above the lowest of these (kcal/mol)
- C/C=C/C(=O)CC: 0.0
- C=C(C)[C@@H](C)C=O: 6.7
- C=C(C)CCC=O: 7.3
- C=CCCCC=O: 10.4
- C[C@@H](C=O)C1CC1: 15.4
- O=CCCC1CC1: 16.5
- C#CC[C@@H](O)CC: 28.9
- CC#CCCCO: 29.5
- CCCC#CCO: 33.0
- C#CCCCCO: 33.8
- CC#CCCOC: 39.6
- C#CCCCOC: 42.7

## C12H17N3O2

- C#CNC#C[C@@H]1CNC[C@@H]([C@@H](N)C(=O)OC)C1: 0.0
- C#CNC#C[C@@H]1CNC[C@@H]([C@H](N)C(=O)OC)C1: 0.7
- C#CNC#C[C@@H]1CNC[C@H]([C@H](N)C(=O)OC)C1: 1.9
- C#CNC#C[C@@H]1CNC[C@H]([C@@H](N)C(=O)OC)C1: 2.0

## C11H21NO

- CC(C)[C@@H]1C[C@H](N(C)C)CCC1=O: 0.0
- CC(C)[C@@H]1C[C@@H](N(C)C)CCC1=O: 0.8

## C13H14OS

- C[S@@](=O)/C=C/C=C/C=C/c1ccccc1: 0.0
- C[S@@](=O)/C=C/C=C\C=C\c1ccccc1: 1.1
- C[S@@](=O)/C=C/C=C/C=C\c1ccccc1: 2.4
- C[S@@](=O)/C=C/C=C\C=C/c1ccccc1: 3.9